Reaction energies (computed, gas phase, 298.15 K, ±3 kJ/mol)

{"reaction": "C=CC(CF)OC(C)=N + Br ⇌ CC(=N)OC(CF)CCBr", "type": "addition of hydrogen bromide to the C=C bond", "heat_of_reaction_kj_per_mol": -75, "delta_g_kj_per_mol": -31}
{"reaction": "C=CC(CF)OC(C)=N + [H][H] ⇌ C=CC(CF)OC(C)N", "type": "hydrogenation of the C=N bond", "heat_of_reaction_kj_per_mol": -54, "delta_g_kj_per_mol": -17}
{"reaction": "C=CC(CF)OC(C)=N + O ⇌ CC(=N)OC(CF)C(C)O", "type": "addition of water to the C=C bond", "heat_of_reaction_kj_per_mol": -61, "delta_g_kj_per_mol": -10}
{"reaction": "C=CC(CF)OC(C)=N + BrBr ⇌ CC(=N)OC(CF)C(Br)CBr", "type": "addition of bromine to the C=C bond", "heat_of_reaction_kj_per_mol": -123, "delta_g_kj_per_mol": -74}